Calculated reaction energies (isolated molecules, 298.15 K, ±1.7 to 4 kJ/mol):

reaction	reaction enthalpy (kJ/mol)	Gibbs energy of reaction (kJ/mol)	log10 K
Cc1nncn1C(N)=O + O[N+](=O)[O-] ⇌ Cc1nnc([N+](=O)[O-])n1C(N)=O + O	-77	-70	12.3
Cc1nncn1C(N)=O + ClCl ⇌ Cc1nnc(Cl)n1C(N)=O + Cl	-104	-102	17.8
Cc1nncn1C(N)=O + O ⇌ Cc1nncn1C(=O)O + N	5	6	-1.0
Cc1nncn1C(N)=O + ClCl ⇌ NC(=O)n1cnnc1CCl + Cl	-109	-104	18.2
CCNC(=O)C(CCN)c1ccccc1 + C ⇌ CCCN + CCNC(=O)Cc1ccccc1	18	5	-0.8
CCNC(=O)C(CCN)c1ccccc1 + ClCl ⇌ CCNC(=O)C(CCN)c1ccccc1Cl + Cl	-128	-123	21.5
CCNC(=O)C(CCN)c1ccccc1 + O[N+](=O)[O-] ⇌ CCNC(=O)C(CCN)c1ccccc1[N+](=O)[O-] + O	-123	-114	20.0
CCNC(=O)C(CCN)c1ccccc1 + ClCl ⇌ CCNC(=O)C(CCN)c1cccc(Cl)c1 + Cl	-125	-124	21.7
CN=C(C)[SiH3] + C ⇌ CC + CN=C[SiH3]	29	30	-5.2
CN=C(C)[SiH3] + [H][H] ⇌ CNC(C)[SiH3]	-87	-46	8.0
CN=C(C)[SiH3] + ClCl ⇌ CN=C([SiH3])CCl + Cl	-118	-113	19.8
CN=C(C)[SiH3] + ClCl ⇌ CC([SiH3])=NCCl + Cl	-124	-117	20.5
Clc1ccc(CSCc2ccncc2)cc1 + C ⇌ CSCc1ccc(Cl)cc1 + Cc1ccncc1	18	1	-0.2
Clc1ccc(CSCc2ccncc2)cc1 + O[N+](=O)[O-] ⇌ O=[N+]([O-])c1cc(Cl)ccc1CSCc1ccncc1 + O	-113	-103	18.0
Clc1ccc(CSCc2ccncc2)cc1 + ClCl ⇌ Clc1ccc(CSCc2ccncc2)c(Cl)c1 + Cl	-120	-114	20.0
Clc1ccc(CSCc2ccncc2)cc1 + ClCl ⇌ Clc1ccc(C(Cl)SCc2ccncc2)cc1 + Cl	-116	-114	20.0